## Heats of reaction (computed, isolated molecules, 298.15 K, machine-learned potential, ±0.6 kcal/mol)

reaction: type; heat of reaction (kcal/mol); Gibbs energy of reaction (kcal/mol); log10 K
- C#Cc1cnncn1 + C -> C#C + Cc1cnncn1: exchange of groups with methane; 2.6; 2.0; -1.5
- C#Cc1cnncn1 + O[N+](=O)[O-] -> C#Cc1cnnc([N+](=O)[O-])n1 + O: nitration of the aromatic ring with nitric acid; -21.2; -20.3; 14.9